Calculated effects of one substituent (isolated molecules, 298.15 K, ±0.02 eV)

**Bond dissociation enthalpy**

substituent	molecule	product	bond dissociation enthalpy (eV)
tert-butyl	CC(C)(C)COCN	CC(C)(C)CO[CH]N + [H]	4.111
H	COCN	CO[CH]N + [H]	4.112
vinyl	C=CCOCN	C=CCO[CH]N + [H]	4.117
ethyl	CCCOCN	CCCO[CH]N + [H]	4.132
trifluoromethyl	NCOCC(F)(F)F	N[CH]OCC(F)(F)F + [H]	4.140
methyl	CCOCN	CCO[CH]N + [H]	4.155
carboxy	NCOCC(=O)O	N[CH]OCC(=O)O + [H]	4.160
acetamido	CC(=O)NCOCN	CC(=O)NCO[CH]N + [H]	4.207

substituent	molecule	product	bond dissociation enthalpy (eV)
4-nitrophenyl	COC(=O)CCC(=O)c1ccc([N+](=O)[O-])cc1	COC(=O)[CH]CC(=O)c1ccc([N+](=O)[O-])cc1 + [H]	4.121
4-methoxyphenyl	COC(=O)CCC(=O)c1ccc(OC)cc1	COC(=O)[CH]CC(=O)c1ccc(OC)cc1 + [H]	4.130
H	COC(=O)CCC=O	COC(=O)[CH]CC=O + [H]	4.143
methylsulfonyl	COC(=O)CCC(=O)S(C)(=O)=O	COC(=O)[CH]CC(=O)S(C)(=O)=O + [H]	4.152
methyl	COC(=O)CCC(C)=O	COC(=O)[CH]CC(C)=O + [H]	4.154
hydroxymethyl	COC(=O)CCC(=O)CO	COC(=O)[CH]CC(=O)CO + [H]	4.166

**Proton affinity**

substituent	molecule	product	proton affinity (eV)
fluoro	O=CC1CCN(F)C1	O=CC1CC[NH+](F)C1	9.074
trifluoromethyl	O=CC1CCN(C(F)(F)F)C1	O=CC1CC[NH+](C(F)(F)F)C1	9.097
acetoxy	CC(=O)ON1CCC(C=O)C1	CC(=O)O[NH+]1CCC(C=O)C1	9.690
acetamido	CC(=O)NN1CCC(C=O)C1	CC(=O)N[NH+]1CCC(C=O)C1	9.848
phenyl	O=CC1CCN(c2ccccc2)C1	O=CC1CC[NH+](c2ccccc2)C1	9.862
dimethylamino	CN(C)N1CCC(C=O)C1	CN(C)[NH+]1CCC(C=O)C1	10.052
ethyl	CCN1CCC(C=O)C1	CC[NH+]1CCC(C=O)C1	10.132
benzyl	O=CC1CCN(Cc2ccccc2)C1	O=CC1CC[NH+](Cc2ccccc2)C1	10.165